Computed reaction enthalpies from bond strengths (isolated molecules, 298.15 K, bond dissociation enthalpies in kJ/mol, ±2 kJ/mol):

C=CCC(C=C)OCC=CF + O -> C=CCC(O)C=C + OCC=CF
Broken: C-O in C=CCC(C=C)OCC=CF 308, O-H in O 496
Formed: C-O in C=CCC(O)C=C 345, O-H in OCC=CF 443
ΔH = 804 - 788 = 16 kJ/mol